Relaxed molecules: computed positions (Å); atoms in the order of the SMILES, hydrogens last

**CC(=O)OC[C@H](N=O)c1ccc(N)cc1**

Bonds of each atom but hydrogen, with their lengths:
C1: C2 1.498, H16 1.087, H17 1.084, H18 1.087
C2: C1 1.498, O3 1.203, O4 1.351
O3: C2 1.203
O4: C2 1.351, C5 1.431
C5: O4 1.431, C6 1.521, H19 1.087, H20 1.088
C6: C5 1.521, N7 1.497, C9 1.501, H21 1.090
N7: C6 1.497, O8 1.205
O8: N7 1.205
C9: C6 1.501, C10 1.392, C15 1.396
C10: C9 1.392, C11 1.388, H22 1.083
C11: C10 1.388, C12 1.396, H23 1.082
C12: C11 1.396, N13 1.394, C14 1.397
N13: C12 1.394, H24 1.006, H25 1.005
C14: C12 1.397, C15 1.386, H26 1.083
C15: C9 1.396, C14 1.386, H27 1.081

27
CC(=O)OC[C@H](N=O)c1ccc(N)cc1
C 4.064 0.840 2.678
C 2.842 0.183 2.113
O 2.750 -0.970 1.782
O 1.828 1.069 2.008
C 0.621 0.555 1.436
C 0.714 0.485 -0.081
N 0.945 1.885 -0.558
O 2.043 2.052 -1.026
C -0.566 -0.024 -0.677
C -0.608 -1.278 -1.280
C -1.789 -1.776 -1.813
C -2.960 -1.018 -1.767
N -4.161 -1.534 -2.251
C -2.919 0.243 -1.168
C -1.739 0.731 -0.629
H 3.816 1.352 3.604
H 4.828 0.090 2.850
H 4.425 1.584 1.973
H -0.159 1.250 1.737
H 0.411 -0.438 1.827
H 1.566 -0.128 -0.376
H 0.292 -1.878 -1.329
H -1.805 -2.759 -2.265
H -4.834 -0.837 -2.523
H -4.055 -2.237 -2.962
H -3.820 0.843 -1.124
H -1.728 1.715 -0.181

**CC(C)(C)C(=N)Cc1ccncc1**

Bonds of each atom but hydrogen, with their lengths:
C1: C2 1.525, H14 1.087, H15 1.091, H16 1.088
C2: C1 1.525, C3 1.531, C4 1.534, C5 1.524
C3: C2 1.531, H17 1.091, H18 1.089, H19 1.090
C4: C2 1.534, H20 1.090, H21 1.091, H22 1.091
C5: C2 1.524, N6 1.272, C7 1.525
N6: C5 1.272, H23 1.020
C7: C5 1.525, C8 1.498, H24 1.091, H25 1.091
C8: C7 1.498, C9 1.390, C13 1.394
C9: C8 1.390, C10 1.391, H26 1.082
C10: C9 1.391, N11 1.334, H27 1.083
N11: C10 1.334, C12 1.337
C12: N11 1.337, C13 1.388, H28 1.083
C13: C8 1.394, C12 1.388, H29 1.081

29
CC(C)(C)C(=N)Cc1ccncc1
C 1.965 -2.304 0.954
C 0.600 -1.628 1.025
C -0.489 -2.658 0.713
C 0.391 -1.080 2.442
C 0.533 -0.462 0.046
N 1.608 -0.019 -0.471
C -0.854 0.107 -0.233
C -0.841 1.419 -0.956
C -1.035 1.498 -2.330
C -0.996 2.741 -2.953
N -0.775 3.888 -2.309
C -0.581 3.805 -0.989
C -0.602 2.613 -0.278
H 2.761 -1.606 1.202
H 1.991 -3.137 1.658
H 2.162 -2.683 -0.047
H -0.396 -3.029 -0.309
H -1.490 -2.250 0.843
H -0.388 -3.507 1.389
H 1.163 -0.352 2.690
H -0.585 -0.607 2.559
H 0.449 -1.897 3.162
H 1.418 0.780 -1.076
H -1.407 -0.630 -0.818
H -1.390 0.213 0.711
H -1.222 0.606 -2.913
H -1.152 2.819 -4.022
H -0.402 4.742 -0.477
H -0.434 2.616 0.790